# Computed bonds broken and formed (gas phase, 298.15 K, bond dissociation enthalpies in kJ/mol, ±2 kJ/mol)

COCCCCCO + water, O → COCC(O)CCCO + hydrogen, [H][H]; broken C-H in COCCCCCO 409, O-H in water, O 496; formed C-O in COCC(O)CCCO 404, H-H in hydrogen, [H][H] 435; ΔH 905 - 839 = 66 kJ/mol